## Deprotonation enthalpies (computed, gas phase, 298.15 K, ±0.7 kcal/mol)

### NS(=O)(=O)C1SC(OCc2ncccn2)C1C(=O)F

| ion formed | atom | deprotonation enthalpy (kcal/mol) |
| --- | --- | --- |
| NS(=O)(=O)C1SC(OCc2ncccn2)[C-]1C(=O)F | C | 336.7 |
| [NH-]S(=O)(=O)C1SC(OCc2ncccn2)C1C(=O)F | N | 340.6 |
| NS(=O)(=O)[C-]1SC(OCc2ncccn2)C1C(=O)F | C | 360.7 |

### NS(=O)(=O)C=Cc1ccc2ncc(Cl)nc2c1

| ion formed | atom | deprotonation enthalpy (kcal/mol) |
| --- | --- | --- |
| [NH-]S(=O)(=O)C=Cc1ccc2ncc(Cl)nc2c1 | N | 335.9 |